Calculated heats of reaction (gas phase, 298.15 K, ±3 kJ/mol)

{"reaction": "Fc1ccnnc1Br + nitric acid, O[N+](=O)[O-] ⇌ O=[N+]([O-])c1cc(F)c(Br)nn1 + water, O", "delta_h_kj_per_mol": -97.1}
{"reaction": "Fc1ccnnn1 + nitric acid, O[N+](=O)[O-] ⇌ O=[N+]([O-])c1cnnnc1F + water, O", "delta_h_kj_per_mol": -71.5}
{"reaction": "Fc1ccns1 + nitric acid, O[N+](=O)[O-] ⇌ O=[N+]([O-])c1cc(F)sn1 + water, O", "delta_h_kj_per_mol": -105.3}
{"reaction": "Fc1ccsc1Br + hydrogen chloride, Cl ⇌ Fc1ccsc1Cl + hydrogen bromide, Br", "delta_h_kj_per_mol": 8.4}
{"reaction": "Fc1cn[nH]c1 + nitric acid, O[N+](=O)[O-] ⇌ O=[N+]([O-])c1[nH]ncc1F + water, O", "delta_h_kj_per_mol": -96.9}
{"reaction": "Fc1cn[nH]n1 + chlorine, ClCl ⇌ Fc1n[nH]nc1Cl + hydrogen chloride, Cl", "delta_h_kj_per_mol": -101.2}